Calculated isomers of C9H9N7O3 (isolated molecules, 298.15 K, machine-learned potential, ±3 kJ/mol)

isomer: enthalpy above the lowest of these (kJ/mol)
COC(=O)c1ccncc1NC(=O)Nc1nnn[nH]1: 0
CC(=O)N(Cc1cnnc(/C=N/O)c1)c1nnon1: 460
CN(C)c1nccc(OC(=O)C(=O)c2nnn[nH]2)n1: 133
COC(=O)c1cc(NN)c(/N=C/c2nnco2)nn1: 269